# Calculated effects of one substituent (isolated molecules, 298.15 K, machine-learned potential, ±0.5 kcal/mol)

## Bond dissociation enthalpy

{"substituent": "2-thienyl", "molecule": "c1csc(C2CN2)c1", "product": "c1csc(C2C[N]2)c1 + [H]", "bond_dissociation_enthalpy_kcal_per_mol": 95.0}
{"substituent": "methoxycarbonyl", "molecule": "COC(=O)C1CN1", "product": "COC(=O)C1C[N]1 + [H]", "bond_dissociation_enthalpy_kcal_per_mol": 97.1}
{"substituent": "methylsulfonyl", "molecule": "CS(=O)(=O)C1CN1", "product": "CS(=O)(=O)C1C[N]1 + [H]", "bond_dissociation_enthalpy_kcal_per_mol": 95.9}
{"substituent": "methoxy", "molecule": "COC1CN1", "product": "COC1C[N]1 + [H]", "bond_dissociation_enthalpy_kcal_per_mol": 96.5}
{"substituent": "cyclobutyl", "molecule": "C1CC(C2CN2)C1", "product": "C1CC(C2C[N]2)C1 + [H]", "bond_dissociation_enthalpy_kcal_per_mol": 94.0}
{"substituent": "acetyl", "molecule": "CC(=O)C1CN1", "product": "CC(=O)C1C[N]1 + [H]", "bond_dissociation_enthalpy_kcal_per_mol": 97.0}
{"substituent": "dimethylphosphino", "molecule": "CP(C)C1CN1", "product": "CP(C)C1C[N]1 + [H]", "bond_dissociation_enthalpy_kcal_per_mol": 93.8}
{"substituent": "2-furyl", "molecule": "c1coc(C2CN2)c1", "product": "c1coc(C2C[N]2)c1 + [H]", "bond_dissociation_enthalpy_kcal_per_mol": 95.5}
{"substituent": "4-aminophenyl", "molecule": "Nc1ccc(C2CN2)cc1", "product": "Nc1ccc(C2C[N]2)cc1 + [H]", "bond_dissociation_enthalpy_kcal_per_mol": 94.5}
{"substituent": "hydroxymethyl", "molecule": "OCC1CN1", "product": "OCC1C[N]1 + [H]", "bond_dissociation_enthalpy_kcal_per_mol": 95.9}
{"substituent": "trifluoromethyl", "molecule": "FC(F)(F)C1CN1", "product": "FC(F)(F)C1C[N]1 + [H]", "bond_dissociation_enthalpy_kcal_per_mol": 96.1}
{"substituent": "cyclopropyl", "molecule": "C1CC1C1CN1", "product": "C1CC1C1C[N]1 + [H]", "bond_dissociation_enthalpy_kcal_per_mol": 94.9}

## Proton affinity

{"substituent": "dihydroxyboryl", "molecule": "COP(=O)(OC)OCB(O)O", "product": "COP(=[OH+])(OC)OCB(O)O", "proton_affinity_kcal_per_mol": 207.4}
{"substituent": "dimethylphosphino", "molecule": "COP(=O)(OC)OCP(C)C", "product": "COP(=[OH+])(OC)OCP(C)C", "proton_affinity_kcal_per_mol": 218.8}
{"substituent": "hydroxymethyl", "molecule": "COP(=O)(OC)OCCO", "product": "COP(=[OH+])(OC)OCCO", "proton_affinity_kcal_per_mol": 220.0}
{"substituent": "amino", "molecule": "COP(=O)(OC)OCN", "product": "COP(=[OH+])(OC)OCN", "proton_affinity_kcal_per_mol": 218.5}
{"substituent": "difluoromethyl", "molecule": "COP(=O)(OC)OCC(F)F", "product": "COP(=[OH+])(OC)OCC(F)F", "proton_affinity_kcal_per_mol": 211.1}
{"substituent": "2-thienyl", "molecule": "COP(=O)(OC)OCc1cccs1", "product": "COP(=[OH+])(OC)OCc1cccs1", "proton_affinity_kcal_per_mol": 217.7}
{"substituent": "methylsulfonyl", "molecule": "COP(=O)(OC)OCS(C)(=O)=O", "product": "COP(=[OH+])(OC)OCS(C)(=O)=O", "proton_affinity_kcal_per_mol": 214.0}
{"substituent": "hydroxy", "molecule": "COP(=O)(OC)OCO", "product": "COP(=[OH+])(OC)OCO", "proton_affinity_kcal_per_mol": 211.4}
{"substituent": "methylthio", "molecule": "COP(=O)(OC)OCSC", "product": "COP(=[OH+])(OC)OCSC", "proton_affinity_kcal_per_mol": 216.2}
{"substituent": "benzyl", "molecule": "COP(=O)(OC)OCCc1ccccc1", "product": "COP(=[OH+])(OC)OCCc1ccccc1", "proton_affinity_kcal_per_mol": 219.8}
{"substituent": "tert-butyl", "molecule": "COP(=O)(OC)OCC(C)(C)C", "product": "COP(=[OH+])(OC)OCC(C)(C)C", "proton_affinity_kcal_per_mol": 215.6}
{"substituent": "methyl", "molecule": "CCOP(=O)(OC)OC", "product": "CCOP(=[OH+])(OC)OC", "proton_affinity_kcal_per_mol": 214.3}

{"substituent": "acetoxy", "molecule": "CC(=O)OCN(C)C(=O)CS", "product": "CC(=O)OCN(C)C(=[OH+])CS", "proton_affinity_kcal_per_mol": 219.9}
{"substituent": "methoxycarbonyl", "molecule": "COC(=O)CN(C)C(=O)CS", "product": "COC(=O)CN(C)C(=[OH+])CS", "proton_affinity_kcal_per_mol": 219.6}
{"substituent": "amino", "molecule": "CN(CN)C(=O)CS", "product": "CN(CN)C(=[OH+])CS", "proton_affinity_kcal_per_mol": 220.3}
{"substituent": "mercapto", "molecule": "CN(CS)C(=O)CS", "product": "CN(CS)C(=[OH+])CS", "proton_affinity_kcal_per_mol": 213.9}
{"substituent": "trimethylsilyl", "molecule": "CN(C[Si](C)(C)C)C(=O)CS", "product": "CN(C[Si](C)(C)C)C(=[OH+])CS", "proton_affinity_kcal_per_mol": 224.5}
{"substituent": "nitro", "molecule": "CN(C[N+](=O)[O-])C(=O)CS", "product": "CN(C[N+](=O)[O-])C(=[OH+])CS", "proton_affinity_kcal_per_mol": 206.6}
{"substituent": "bromo", "molecule": "CN(CBr)C(=O)CS", "product": "CN(CBr)C(=[OH+])CS", "proton_affinity_kcal_per_mol": 210.9}
{"substituent": "carbamoyl", "molecule": "CN(CC(N)=O)C(=O)CS", "product": "CN(CC(N)=O)C(=[OH+])CS", "proton_affinity_kcal_per_mol": 219.7}
{"substituent": "formyl", "molecule": "CN(CC=O)C(=O)CS", "product": "CN(CC=O)C(=[OH+])CS", "proton_affinity_kcal_per_mol": 216.9}
{"substituent": "ethynyl", "molecule": "C#CCN(C)C(=O)CS", "product": "C#CCN(C)C(=[OH+])CS", "proton_affinity_kcal_per_mol": 218.0}
{"substituent": "4-aminophenyl", "molecule": "CN(Cc1ccc(N)cc1)C(=O)CS", "product": "CN(Cc1ccc(N)cc1)C(=[OH+])CS", "proton_affinity_kcal_per_mol": 224.5}
{"substituent": "2-furyl", "molecule": "CN(Cc1ccco1)C(=O)CS", "product": "CN(Cc1ccco1)C(=[OH+])CS", "proton_affinity_kcal_per_mol": 220.8}